Molecules in contact, calculated (isolated molecules, best geometry found, against the relaxed molecules far apart, ±0.4 kJ/mol)

pair                               energy gained on contact (kJ/mol)
SC#CCS with CC(C)=O                24.8
CC(=O)OC[SiH3] with O=c1cccc[nH]1  42.7
CCC/C=N/C with Cc1ccccc1           19.8

19
SC#CCS and CC(C)=O, energy gained on contact 24.8 kJ/mol
S 0.939 -2.972 -0.532
C 1.375 -1.461 0.087
C 1.691 -0.344 0.428
C 2.048 0.993 0.875
S 1.394 1.371 2.532
H 0.645 -3.544 0.643
H 3.125 1.139 0.867
H 1.586 1.732 0.222
H 2.069 0.410 3.172
C -1.319 0.030 -2.085
C -1.141 0.802 -0.805
C -1.821 0.241 0.415
O -0.492 1.827 -0.763
H -0.864 0.565 -2.913
H -0.857 -0.953 -1.977
H -2.379 -0.134 -2.280
H -2.899 0.374 0.311
H -1.473 0.752 1.308
H -1.629 -0.828 0.496